Computed enthalpies of homolysis (gas phase, 298.15 K, some bonds left out, machine-learned potential, ±0.5 kcal/mol):

FC1CCCC(Cl)O1

bond	radicals formed	enthalpy of homolysis (kcal/mol)
C-F	[F] (fluorine atom) + ClC1CCC[CH]O1	116.5
C-H	FC1[CH]CCC(Cl)O1 + [H] (hydrogen atom)	101.1
C-H	FC1C[CH]CC(Cl)O1 + [H] (hydrogen atom)	99.8
C-H	F[C]1CCCC(Cl)O1 + [H] (hydrogen atom)	98.2
C-H	FC1CCC[C](Cl)O1 + [H] (hydrogen atom)	95.8
C-Cl	FC1CCC[CH]O1 + [Cl] (chlorine atom)	83.1

O=[N+]([O-])C1CCCCC1O

bond	radicals formed	enthalpy of homolysis (kcal/mol)
O-H	[O]C1CCCCC1[N+](=O)[O-] + [H] (hydrogen atom)	108.7
C-H	O=[N+]([O-])C1CCC[CH]C1O + [H] (hydrogen atom)	100.4
C-H	O=[N+]([O-])C1[CH]CCCC1O + [H] (hydrogen atom)	100.2
C-H	O=[N+]([O-])C1C[CH]CCC1O + [H] (hydrogen atom)	99.7
C-H	O=[N+]([O-])C1CC[CH]CC1O + [H] (hydrogen atom)	99.4
C-O	O=[N+]([O-])C1[CH]CCCC1 + [OH] (hydroxyl radical)	97.5
C-H	O=[N+]([O-])[C]1CCCCC1O + [H] (hydrogen atom)	96.4
C-H	O=[N+]([O-])C1CCCC[C]1O + [H] (hydrogen atom)	94.1
C-N	O=[N+][O-] + OC1[CH]CCCC1	64.8